Computed conformers (gas phase, atoms numbered as in the SMILES, hydrogens last, ±0.4 kJ/mol):

N#CCC(=O)NCC(F)(F)F:

conformer,shape,relative energy (kJ/mol)
1,C2-C3-C4-O5 -176°; C3-C4-N6-C7 178°; C4-N6-C7-C8 -105°; N6-C7-C8-F9 -60°,0.0
2,C2-C3-C4-O5 63°; C3-C4-N6-C7 178°; C4-N6-C7-C8 -108°; N6-C7-C8-F9 -178°,15.6
3,C2-C3-C4-O5 -119°; C3-C4-N6-C7 11°; C4-N6-C7-C8 91°; N6-C7-C8-F9 -62°,17.9

N#CCC(=O)NCC1CC1:

conformer,shape,relative energy (kJ/mol)
1,C2-C3-C4-O5 176°; C3-C4-N6-C7 178°; C4-N6-C7-C8 -94°; N6-C7-C8-C9 150°,0.0
2,C2-C3-C4-O5 179°; C3-C4-N6-C7 -179°; C4-N6-C7-C8 93°; N6-C7-C8-C9 -83°,0.1
3,C2-C3-C4-O5 -179°; C3-C4-N6-C7 179°; C4-N6-C7-C8 -146°; N6-C7-C8-C9 -151°,0.7
4,C2-C3-C4-O5 -179°; C3-C4-N6-C7 -177°; C4-N6-C7-C8 115°; N6-C7-C8-C9 81°,1.0
5,C2-C3-C4-O5 -180°; C3-C4-N6-C7 176°; C4-N6-C7-C8 -106°; N6-C7-C8-C9 -153°,1.1

N#CCC(=O)NCC1CCC1:

conformer,shape,relative energy (kJ/mol)
1,C2-C3-C4-O5 178°; C3-C4-N6-C7 178°; C4-N6-C7-C8 -98°; N6-C7-C8-C9 172°,0.0
2,C2-C3-C4-O5 -176°; C3-C4-N6-C7 -180°; C4-N6-C7-C8 99°; N6-C7-C8-C9 -54°,0.3
3,C2-C3-C4-O5 -176°; C3-C4-N6-C7 -178°; C4-N6-C7-C8 117°; N6-C7-C8-C9 170°,1.3
4,C2-C3-C4-O5 176°; C3-C4-N6-C7 178°; C4-N6-C7-C8 -87°; N6-C7-C8-C9 -71°,2.4